## Conformers of O=C(O)C[C@@H](O)[C@H](O)C(=O)O, calculated (gas phase, atoms numbered as in the SMILES, hydrogens last, ±0.1 kcal/mol)

| conformer | shape | relative energy (kcal/mol) |
| --- | --- | --- |
| 1 | O1-C2-O3-H12 1°; O1-C2-C4-C5 17°; C2-C4-C5-O6 -55°; C4-C5-O6-H16 49°; C4-C5-C7-O8 -170°; hydrogen bond O6-H···O1 1.95 Å; hydrogen bond O8-H···O6 2.04 Å; hydrogen bond O11-H···O8 1.89 Å | 0.00 |
| 2 | O1-C2-O3-H12 -1°; O1-C2-C4-C5 -15°; C2-C4-C5-O6 61°; C4-C5-O6-H16 -59°; C4-C5-C7-O8 -51°; hydrogen bond O6-H···O1 2.05 Å; hydrogen bond O8-H···O10 2.11 Å | 0.36 |
| 3 | O1-C2-O3-H12 0°; O1-C2-C4-C5 1°; C2-C4-C5-O6 168°; C4-C5-O6-H16 71°; C4-C5-C7-O8 -61°; hydrogen bond O8-H···O10 2.04 Å | 0.68 |
| 4 | O1-C2-O3-H12 -2°; O1-C2-C4-C5 46°; C2-C4-C5-O6 -53°; C4-C5-O6-H16 38°; C4-C5-C7-O8 -50°; hydrogen bond O6-H···O1 1.92 Å; hydrogen bond O8-H···O10 2.06 Å | 0.70 |
| 5 | O1-C2-O3-H12 -1°; O1-C2-C4-C5 -8°; C2-C4-C5-O6 155°; C4-C5-O6-H16 172°; C4-C5-C7-O8 -173°; hydrogen bond O6-H···O8 2.20 Å; hydrogen bond O8-H···O10 2.10 Å | 2.15 |

19
O=C(O)C[C@@H](O)[C@H](O)C(=O)O conformer 1, 0.00 kcal/mol
O -0.315 1.447 1.968
C -0.530 0.256 2.015
O -0.432 -0.444 3.148
C -0.961 -0.593 0.854
C -0.725 0.075 -0.492
O -1.343 1.348 -0.583
C 0.765 0.234 -0.845
O 0.886 1.060 -1.984
C 1.385 -1.120 -1.159
O 1.532 -1.970 -0.322
O 1.718 -1.299 -2.436
H -0.187 0.180 3.844
H -2.029 -0.781 0.980
H -0.446 -1.550 0.906
H -1.191 -0.531 -1.270
H -1.089 1.826 0.220
H 1.306 0.663 0.002
H 0.132 1.665 -1.953
H 1.521 -0.466 -2.893

19
O=C(O)C[C@@H](O)[C@H](O)C(=O)O conformer 2, 0.36 kcal/mol
O -2.097 -1.920 -0.581
C -2.357 -0.753 -0.404
O -3.617 -0.293 -0.397
C -1.351 0.338 -0.186
C 0.020 -0.220 0.160
O 0.534 -1.030 -0.874
C 1.015 0.921 0.363
O 1.010 1.825 -0.705
C 2.404 0.343 0.534
O 3.308 0.556 -0.229
O 2.506 -0.426 1.626
H -4.188 -1.052 -0.574
H -1.720 1.006 0.592
H -1.278 0.923 -1.104
H -0.038 -0.787 1.096
H -0.103 -1.741 -1.006
H 0.749 1.453 1.280
H 1.799 1.636 -1.228
H 3.405 -0.779 1.636

19
O=C(O)C[C@@H](O)[C@H](O)C(=O)O conformer 3, 0.68 kcal/mol
O -2.199 0.619 -1.048
C -2.295 -0.187 -0.158
O -3.411 -0.911 0.047
C -1.232 -0.512 0.851
C 0.039 0.305 0.673
O 0.884 0.148 1.795
C 0.795 -0.102 -0.589
O 1.157 -1.460 -0.478
C 2.050 0.724 -0.752
O 3.148 0.236 -0.845
O 1.807 2.035 -0.806
H -4.039 -0.644 -0.636
H -1.014 -1.580 0.793
H -1.639 -0.325 1.845
H -0.206 1.363 0.609
H 1.233 -0.749 1.752
H 0.161 0.068 -1.463
H 2.101 -1.506 -0.679
H 2.658 2.478 -0.912

19
O=C(O)C[C@@H](O)[C@H](O)C(=O)O conformer 4, 0.70 kcal/mol
O -1.707 1.693 -0.939
C -1.533 1.503 0.242
O -1.515 2.500 1.135
C -1.389 0.147 0.880
C -0.436 -0.774 0.118
O -0.767 -0.884 -1.245
C 1.017 -0.318 0.302
O 1.166 1.050 0.032
C 1.909 -1.113 -0.624
O 2.565 -0.609 -1.498
O 1.885 -2.423 -0.360
H -1.628 3.318 0.635
H -1.074 0.260 1.914
H -2.382 -0.305 0.870
H -0.516 -1.776 0.541
H -1.055 -0.010 -1.545
H 1.321 -0.521 1.333
H 1.699 1.116 -0.771
H 2.440 -2.855 -1.021